Bond dissociation enthalpy by substituent, computed (isolated molecules, 298.15 K, ±0.02 eV)

substituent: molecule | product | bond dissociation enthalpy (eV)
sulfooxy: NCCCCCOS(=O)(=O)O | NC[CH]CCCOS(=O)(=O)O + [H] | 4.066
hydroxy: NCCCCCO | NC[CH]CCCO + [H] | 4.191
methoxycarbonyl: COC(=O)CCCCCN | COC(=O)CCC[CH]CN + [H] | 4.246
nitro: NCCCCC[N+](=O)[O-] | NC[CH]CCC[N+](=O)[O-] + [H] | 4.262
hydroxymethyl: NCCCCCCO | NC[CH]CCCCO + [H] | 4.262
dimethylamino: CN(C)CCCCCN | CN(C)CCC[CH]CN + [H] | 4.271
methoxy: COCCCCCN | COCCC[CH]CN + [H] | 4.278
formyl: NCCCCCC=O | NC[CH]CCCC=O + [H] | 4.289
fluoro: NCCCCCF | NC[CH]CCCF + [H] | 4.294
trifluoromethyl: NCCCCCC(F)(F)F | NC[CH]CCCC(F)(F)F + [H] | 4.294
chloro: NCCCCCCl | NC[CH]CCCCl + [H] | 4.296
vinyl: C=CCCCCCN | C=CCCC[CH]CN + [H] | 4.297
mercapto: NCCCCCS | NC[CH]CCCS + [H] | 4.300
amino: NCCCCCN | NC[CH]CCCN + [H] | 4.302
cyclopropyl: NCCCCCC1CC1 | NC[CH]CCCC1CC1 + [H] | 4.307
dimethoxyphosphoryl: COP(=O)(CCCCCN)OC | COP(=O)(CCC[CH]CN)OC + [H] | 4.307
isopropyl: CC(C)CCCCCN | CC(C)CCC[CH]CN + [H] | 4.309
bromo: NCCCCCBr | NC[CH]CCCBr + [H] | 4.311
aminomethyl: NCCCCCCN | NC[CH]CCCCN + [H] | 4.316
acetyl: CC(=O)CCCCCN | CC(=O)CCC[CH]CN + [H] | 4.321

silyl: O=C(Cc1cccs1)NC[SiH3] | O=[C]Cc1cccs1 + [NH]C[SiH3] | 4.131
H: CNC(=O)Cc1cccs1 | C[NH] + O=[C]Cc1cccs1 | 4.266
trifluoromethyl: O=C(Cc1cccs1)NCC(F)(F)F | O=[C]Cc1cccs1 + [NH]CC(F)(F)F | 4.314
fluoromethyl: O=C(Cc1cccs1)NCCF | O=[C]Cc1cccs1 + [NH]CCF | 4.328
2-furyl: O=C(Cc1cccs1)NCc1ccco1 | O=[C]Cc1cccs1 + [NH]Cc1ccco1 | 4.328
acetamido: CC(=O)NCNC(=O)Cc1cccs1 | CC(=O)NC[NH] + O=[C]Cc1cccs1 | 4.377

acetyl: CC(=O)C(O)C(=O)CCC(=O)O | CC(=O)[CH]O + O=[C]CCC(=O)O | 2.934
isopropenyl: C=C(C)C(O)C(=O)CCC(=O)O | C=C(C)[CH]O + O=[C]CCC(=O)O | 3.046
4-methoxyphenyl: COc1ccc(C(O)C(=O)CCC(=O)O)cc1 | COc1ccc([CH]O)cc1 + O=[C]CCC(=O)O | 3.119
dihydroxyboryl: O=C(O)CCC(=O)C(O)B(O)O | O=[C]CCC(=O)O + O[CH]B(O)O | 3.253
carboxymethyl: O=C(O)CCC(=O)C(O)CC(=O)O | O=[C]CCC(=O)O + O=C(O)C[CH]O | 3.488
H: O=C(O)CCC(=O)CO | O=[C]CCC(=O)O + [CH2]O | 3.641